# Electron affinities of radicals, computed (isolated molecules, 298.15 K, machine-learned potential, ±0.5 kcal/mol)

radical	anion	electron affinity (kcal/mol)
[NH]C1(C(F)F)CCCO1	[NH-]C1(C(F)F)CCCO1	40.9
NC([S])Cc1cncs1	NC([S-])Cc1cncs1	59.9
NC1(B([O])O)CCC1	NC1(B([O-])O)CCC1	61.4